Bonds broken and formed (computed, gas phase, 298.15 K, bond dissociation enthalpies in kJ/mol, from a machine-learned potential, ±3 kJ/mol)

COc1ccc(CSCc2ccc(N)cc2)cc1 + ClCl → Nc1ccc(Cl)cc1 + COc1ccc(CSCCl)cc1: ΔH -79.6 kJ/mol
  broken: C-C in COc1ccc(CSCc2ccc(N)cc2)cc1 411.9, Cl-Cl in ClCl 242.0
  formed: C-Cl in Nc1ccc(Cl)cc1 408.5, C-Cl in COc1ccc(CSCCl)cc1 325.0

CP(C)CSC[Si](C)(C)C + O → C[Si](C)(C)CO + CP(C)CS: ΔH 72.9 kJ/mol
  broken: C-S in CP(C)CSC[Si](C)(C)C 301.2, O-H in O 496.4
  formed: C-O in C[Si](C)(C)CO 365.0, S-H in CP(C)CS 359.7